**Deprotonation enthalpies (computed, isolated molecules, 298.15 K, ±3 kJ/mol)**

CC(=O)Nc1cc(C(C)=O)nc(C)n1:

ion formed	atom	deprotonation enthalpy (kJ/mol)
CC(=O)[N-]c1cc(C(C)=O)nc(C)n1	N	1427
[CH2-]C(=O)c1cc(NC(C)=O)nc(C)n1	C	1483
[CH2-]C(=O)Nc1cc(C(C)=O)nc(C)n1	C	1494

CC(=O)Nc1cc(C(C)C)nc(C(F)(F)F)n1:

ion formed	atom	deprotonation enthalpy (kJ/mol)
CC(=O)[N-]c1cc(C(C)C)nc(C(F)(F)F)n1	N	1408
[CH2-]C(=O)Nc1cc(C(C)C)nc(C(F)(F)F)n1	C	1473

CC(=O)Nc1cc(C=O)nc([N+](=O)[O-])n1:

ion formed	atom	deprotonation enthalpy (kJ/mol)
CC(=O)[N-]c1cc(C=O)nc([N+](=O)[O-])n1	N	1363
[CH2-]C(=O)Nc1cc(C=O)nc([N+](=O)[O-])n1	C	1438

CC(=O)Nc1cc(Cl)nc(CN)n1:

ion formed	atom	deprotonation enthalpy (kJ/mol)
CC(=O)[N-]c1cc(Cl)nc(CN)n1	N	1407
[CH2-]C(=O)Nc1cc(Cl)nc(CN)n1	C	1476

CC(=O)Nc1cc(NC(C)=O)nc(NC(C)=O)n1:

ion formed	atom	deprotonation enthalpy (kJ/mol)
CC(=O)[N-]c1cc(NC(C)=O)nc(NC(C)=O)n1	N	1397
CC(=O)[N-]c1nc(NC(C)=O)cc(NC(C)=O)n1	N	1433
[CH2-]C(=O)Nc1cc(NC(C)=O)nc(NC(C)=O)n1	C	1488
[CH2-]C(=O)Nc1nc(NC(C)=O)cc(NC(C)=O)n1	C	1510

CC(=O)Nc1cc(NC(C)=O)nc(S)n1:

ion formed	atom	deprotonation enthalpy (kJ/mol)
CC(=O)Nc1cc(NC(C)=O)nc([S-])n1	S	1388
CC(=O)[N-]c1cc(NC(C)=O)nc(S)n1	N	1411
[CH2-]C(=O)Nc1cc(NC(C)=O)nc(S)n1	C	1479

CC(=O)Nc1cc(S(C)(=O)=O)nc(C2CC2)n1:

ion formed	atom	deprotonation enthalpy (kJ/mol)
CC(=O)[N-]c1cc(S(C)(=O)=O)nc(C2CC2)n1	N	1400
[CH2-]C(=O)Nc1cc(S(C)(=O)=O)nc(C2CC2)n1	C	1471
[CH2-]S(=O)(=O)c1cc(NC(C)=O)nc(C2CC2)n1	C	1503

CC(=O)Nc1nc(C)cc(CN)n1:

ion formed	atom	deprotonation enthalpy (kJ/mol)
CC(=O)[N-]c1nc(C)cc(CN)n1	N	1463
[CH2-]C(=O)Nc1nc(C)cc(CN)n1	C	1528
CC(=O)Nc1nc(C)cc(C[NH-])n1	N	1581